Calculated positions (Å), a relaxed molecule. Atoms in the order of the SMILES, hydrogens last

atom x y z
N1 2.076 -4.811 0.046
C2 2.104 -3.684 -0.204
C3 2.182 -2.262 -0.538
O4 0.967 -1.654 -0.109
C5 0.921 -0.323 -0.363
O6 1.825 0.266 -0.898
C7 -0.359 0.252 0.100
C8 -0.612 1.559 -0.035
B9 -1.950 2.203 0.446
O10 -2.892 1.382 0.993
O11 -2.086 3.549 0.287
H12 2.312 -2.139 -1.612
H13 3.035 -1.808 -0.039
H14 -1.069 -0.429 0.548
H15 0.157 2.170 -0.493
H16 -3.697 1.810 1.285
H17 -2.915 3.921 0.588

Bonds of each atom but hydrogen, with their lengths:
N1: C2 1.155
C2: N1 1.155, C3 1.463
C3: C2 1.463, O4 1.425, H12 1.089, H13 1.088
O4: C3 1.425, C5 1.356
C5: O4 1.356, O6 1.204, C7 1.478
O6: C5 1.204
C7: C5 1.478, C8 1.338, H14 1.081
C8: C7 1.338, B9 1.561, H15 1.084
B9: C8 1.561, O10 1.364, O11 1.362
O10: B9 1.364, H16 0.957
O11: B9 1.362, H17 0.957

Double bonds: C5=O6, C7=C8
Triple bond: N1#C2

SMILES: N#CCOC(=O)/C=C/B(O)O